Computed tautomers (gas phase, 298.15 K, from a machine-learned potential, ±1.5 kJ/mol)

tautomer A: tautomer B, ΔH (A to B) (kJ/mol), ΔG (A to B) (kJ/mol)
CNC(=O)OC=CO: CNC(=O)OCC=O, -28.3, -27.1
CN=C(O)OC=CO: CNC(=O)OCC=O, -106.1, -109.0
CN=C(O)OCC=O: CNC(=O)OCC=O, -79.5, -80.1